Computed effects of one substituent (isolated molecules, 298.15 K, ±0.5 kcal/mol)

Bond dissociation enthalpy

substituent: molecule, product, bond dissociation enthalpy (kcal/mol)
mercapto: COC(=O)CNC(=O)NCS, COC(=O)CNC(=O)[N]CS + [H], 101.8
methyl: CCNC(=O)NCC(=O)OC, CC[N]C(=O)NCC(=O)OC + [H], 102.1
methylthio: COC(=O)CNC(=O)NCSC, COC(=O)CNC(=O)[N]CSC + [H], 102.1
vinyl: C=CCNC(=O)NCC(=O)OC, C=CC[N]C(=O)NCC(=O)OC + [H], 102.3
isopropyl: COC(=O)CNC(=O)NCC(C)C, COC(=O)CNC(=O)[N]CC(C)C + [H], 102.4
ethyl: CCCNC(=O)NCC(=O)OC, CCC[N]C(=O)NCC(=O)OC + [H], 102.6
ethynyl: C#CCNC(=O)NCC(=O)OC, C#CC[N]C(=O)NCC(=O)OC + [H], 102.7
phenyl: COC(=O)CNC(=O)NCc1ccccc1, COC(=O)CNC(=O)[N]Cc1ccccc1 + [H], 102.7
cyclopropyl: COC(=O)CNC(=O)NCC1CC1, COC(=O)CNC(=O)[N]CC1CC1 + [H], 102.7
cyano: COC(=O)CNC(=O)NCC#N, COC(=O)CNC(=O)[N]CC#N + [H], 103.0
carboxy: COC(=O)CNC(=O)NCC(=O)O, COC(=O)CNC(=O)[N]CC(=O)O + [H], 103.3
amino: COC(=O)CNC(=O)NCN, COC(=O)CNC(=O)[N]CN + [H], 103.4
acetyl: COC(=O)CNC(=O)NCC(C)=O, COC(=O)CNC(=O)[N]CC(C)=O + [H], 104.7
hydroxy: COC(=O)CNC(=O)NCO, COC(=O)CNC(=O)[N]CO + [H], 104.8
methoxycarbonyl: COC(=O)CNC(=O)NCC(=O)OC, COC(=O)C[N]C(=O)NCC(=O)OC + [H], 105.3
methylsulfonyl: COC(=O)CNC(=O)NCS(C)(=O)=O, COC(=O)CNC(=O)[N]CS(C)(=O)=O + [H], 105.5
dimethylamino: COC(=O)CNC(=O)NCN(C)C, COC(=O)CNC(=O)[N]CN(C)C + [H], 105.5
chloro: COC(=O)CNC(=O)NCCl, COC(=O)CNC(=O)[N]CCl + [H], 106.0
acetoxy: COC(=O)CNC(=O)NCOC(C)=O, COC(=O)CNC(=O)[N]COC(C)=O + [H], 107.5
nitro: COC(=O)CNC(=O)NC[N+](=O)[O-], COC(=O)CNC(=O)[N]C[N+](=O)[O-] + [H], 107.8

Proton affinity

substituent: molecule, product, proton affinity (kcal/mol)
cyano: N#CCC(O)CBr, N#CCC([OH2+])CBr, 178.8
fluoro: OC(CF)CBr, [OH2+]C(CF)CBr, 184.2
trifluoromethyl: OC(CBr)CC(F)(F)F, [OH2+]C(CBr)CC(F)(F)F, 184.2
chloro: OC(CCl)CBr, [OH2+]C(CCl)CBr, 185.7
bromo: OC(CBr)CBr, [OH2+]C(CBr)CBr, 186.5
methyl: CCC(O)CBr, CCC([OH2+])CBr, 189.3
ethynyl: C#CCC(O)CBr, C#CCC([OH2+])CBr, 190.4
mercapto: OC(CS)CBr, [OH2+]C(CS)CBr, 190.8
ethyl: CCCC(O)CBr, CCCC([OH2+])CBr, 190.8
hydroxy: OCC(O)CBr, OCC([OH2+])CBr, 192.3
isopropyl: CC(C)CC(O)CBr, CC(C)CC([OH2+])CBr, 192.4
tert-butyl: CC(C)(C)CC(O)CBr, CC(C)(C)CC([OH2+])CBr, 194.0
methylthio: CSCC(O)CBr, CSCC([OH2+])CBr, 195.4
phenyl: OC(CBr)Cc1ccccc1, [OH2+]C(CBr)Cc1ccccc1, 195.7
methoxy: COCC(O)CBr, COCC([OH2+])CBr, 195.8
cyclopropyl: OC(CBr)CC1CC1, [OH2+]C(CBr)CC1CC1, 195.8
benzyl: OC(CBr)CCc1ccccc1, [OH2+]C(CBr)CCc1ccccc1, 197.2
formyl: O=CCC(O)CBr, O=CCC([OH2+])CBr, 198.5
methylperoxy: COOCC(O)CBr, COOCC([OH2+])CBr, 199.0
hydroxymethyl: OCCC(O)CBr, OCCC([OH2+])CBr, 204.4

cyano: C=CCNC(=O)c1cccc(C#N)c1, C=CCNC(=[OH+])c1cccc(C#N)c1, 210.2
nitro: C=CCNC(=O)c1cccc([N+](=O)[O-])c1, C=CCNC(=[OH+])c1cccc([N+](=O)[O-])c1, 211.3
trifluoromethyl: C=CCNC(=O)c1cccc(C(F)(F)F)c1, C=CCNC(=[OH+])c1cccc(C(F)(F)F)c1, 212.8
fluoro: C=CCNC(=O)c1cccc(F)c1, C=CCNC(=[OH+])c1cccc(F)c1, 215.1
bromo: C=CCNC(=O)c1cccc(Br)c1, C=CCNC(=[OH+])c1cccc(Br)c1, 215.3
formyl: C=CCNC(=O)c1cccc(C=O)c1, C=CCNC(=[OH+])c1cccc(C=O)c1, 215.7
ethynyl: C#Cc1cccc(C(=O)NCC=C)c1, C#Cc1cccc(C(=[OH+])NCC=C)c1, 217.1
mercapto: C=CCNC(=O)c1cccc(S)c1, C=CCNC(=[OH+])c1cccc(S)c1, 217.6
hydroxy: C=CCNC(=O)c1cccc(O)c1, C=CCNC(=[OH+])c1cccc(O)c1, 218.8
vinyl: C=CCNC(=O)c1cccc(C=C)c1, C=CCNC(=[OH+])c1cccc(C=C)c1, 219.2
phenyl: C=CCNC(=O)c1cccc(-c2ccccc2)c1, C=CCNC(=[OH+])c1cccc(-c2ccccc2)c1, 219.9
methyl: C=CCNC(=O)c1cccc(C)c1, C=CCNC(=[OH+])c1cccc(C)c1, 220.1
acetoxy: C=CCNC(=O)c1cccc(OC(C)=O)c1, C=CCNC(=[OH+])c1cccc(OC(C)=O)c1, 220.2
cyclopropyl: C=CCNC(=O)c1cccc(C2CC2)c1, C=CCNC(=[OH+])c1cccc(C2CC2)c1, 220.3
methoxy: C=CCNC(=O)c1cccc(OC)c1, C=CCNC(=[OH+])c1cccc(OC)c1, 220.3
ethyl: C=CCNC(=O)c1cccc(CC)c1, C=CCNC(=[OH+])c1cccc(CC)c1, 220.5
isopropyl: C=CCNC(=O)c1cccc(C(C)C)c1, C=CCNC(=[OH+])c1cccc(C(C)C)c1, 220.6
amino: C=CCNC(=O)c1cccc(N)c1, C=CCNC(=[OH+])c1cccc(N)c1, 221.6
acetamido: C=CCNC(=O)c1cccc(NC(C)=O)c1, C=CCNC(=[OH+])c1cccc(NC(C)=O)c1, 222.0
dimethylamino: C=CCNC(=O)c1cccc(N(C)C)c1, C=CCNC(=[OH+])c1cccc(N(C)C)c1, 224.2